Computed electron affinities of radicals (isolated molecules, 298.15 K, ±0.5 kcal/mol)

radical	anion	electron affinity (kcal/mol)
C=CC[N]C(=O)OCC	C=CC[N-]C(=O)OCC	63.0
[O]NC1(F)CCCC1	[O-]NC1(F)CCCC1	19.8